**Conformers, calculated (isolated molecules, atoms numbered as in the SMILES, hydrogens last, from a machine-learned potential, ±0.004 eV)**

CCC[C@](N)(O)c1cccs1:

| conformer | shape | energy above the lowest (eV) |
| --- | --- | --- |
| 1 | C1-C2-C3-C4 -179°; C2-C3-C4-N5 -178°; C3-C4-N5-H19 -61°; C3-C4-O6-H21 -174°; C3-C4-C7-C8 95° | 0.000 |
| 2 | C1-C2-C3-C4 93°; C2-C3-C4-N5 -174°; C3-C4-N5-H19 -179°; C3-C4-O6-H21 -173°; C3-C4-C7-C8 95° | 0.054 |
| 3 | C1-C2-C3-C4 -177°; C2-C3-C4-N5 -177°; C3-C4-N5-H19 -55°; C3-C4-O6-H21 48°; C3-C4-C7-C8 100° | 0.057 |
| 4 | C1-C2-C3-C4 180°; C2-C3-C4-N5 176°; C3-C4-N5-H19 -29°; C3-C4-O6-H21 154°; C3-C4-C7-C8 -64° | 0.067 |
| 5 | C1-C2-C3-C4 174°; C2-C3-C4-N5 57°; C3-C4-N5-H19 -65°; C3-C4-O6-H21 -52°; C3-C4-C7-C8 112° | 0.086 |

Cc1ccc([C@H](O)CC(=O)CCN)cc1:

| conformer | shape | energy above the lowest (eV) |
| --- | --- | --- |
| 1 | C4-C5-C6-O7 -158°; C5-C6-O7-H22 177°; C5-C6-C8-C9 -178°; C6-C8-C9-O10 -10°; C8-C9-C11-C12 -180°; hydrogen bond O7-H···O10 2.05 Å | 0.000 |
| 2 | C4-C5-C6-O7 -152°; C5-C6-O7-H22 178°; C5-C6-C8-C9 -177°; C6-C8-C9-O10 -10°; C8-C9-C11-C12 174°; hydrogen bond O7-H···O10 2.07 Å | 0.005 |
| 3 | C4-C5-C6-O7 -151°; C5-C6-O7-H22 -80°; C5-C6-C8-C9 68°; C6-C8-C9-O10 31°; C8-C9-C11-C12 95°; hydrogen bond O7-H···O10 1.94 Å | 0.041 |
| 4 | C4-C5-C6-O7 -145°; C5-C6-O7-H22 54°; C5-C6-C8-C9 -62°; C6-C8-C9-O10 -66°; C8-C9-C11-C12 -180° | 0.068 |
| 5 | C4-C5-C6-O7 -153°; C5-C6-O7-H22 177°; C5-C6-C8-C9 -179°; C6-C8-C9-O10 -6°; C8-C9-C11-C12 178°; hydrogen bond O7-H···O10 2.07 Å | 0.074 |

CCOCc1n[nH]c(Oc2ncno2)n1:

| conformer | shape | energy above the lowest (eV) |
| --- | --- | --- |
| 1 | C1-C2-O3-C4 -178°; C2-O3-C4-C5 -68°; O3-C4-C5-N6 114°; N7-C8-O9-C10 1°; C8-O9-C10-N11 -2°; hydrogen bond N7-H···N11 2.12 Å | 0.000 |
| 2 | C1-C2-O3-C4 -180°; C2-O3-C4-C5 -176°; O3-C4-C5-N6 -104°; N7-C8-O9-C10 2°; C8-O9-C10-N11 -1°; hydrogen bond N7-H···N11 2.12 Å | 0.020 |
| 3 | C1-C2-O3-C4 76°; C2-O3-C4-C5 69°; O3-C4-C5-N6 -110°; N7-C8-O9-C10 -1°; C8-O9-C10-N11 1°; hydrogen bond N7-H···N11 2.12 Å | 0.051 |
| 4 | C1-C2-O3-C4 80°; C2-O3-C4-C5 84°; O3-C4-C5-N6 108°; N7-C8-O9-C10 1°; C8-O9-C10-N11 -1°; hydrogen bond N7-H···N11 2.12 Å | 0.057 |
| 5 | C1-C2-O3-C4 -76°; C2-O3-C4-C5 -77°; O3-C4-C5-N6 -100°; N7-C8-O9-C10 1°; C8-O9-C10-N11 -1°; hydrogen bond N7-H···N11 2.12 Å | 0.058 |

COC(=O)/C=C/C=C/C=C/c1ccc(N)cc1:

| conformer | shape | energy above the lowest (eV) |
| --- | --- | --- |
| 1 | C1-O2-C3-O4 0°; O2-C3-C5-C6 179°; C5-C6-C7-C8 180°; C7-C8-C9-C10 179°; C9-C10-C11-C12 -3° | 0.000 |
| 2 | C1-O2-C3-O4 0°; O2-C3-C5-C6 0°; C5-C6-C7-C8 -180°; C7-C8-C9-C10 -179°; C9-C10-C11-C12 -179° | 0.027 |
| 3 | C1-O2-C3-O4 0°; O2-C3-C5-C6 180°; C5-C6-C7-C8 16°; C7-C8-C9-C10 -179°; C9-C10-C11-C12 -179° | 0.140 |
| 4 | C1-O2-C3-O4 0°; O2-C3-C5-C6 180°; C5-C6-C7-C8 180°; C7-C8-C9-C10 -26°; C9-C10-C11-C12 167° | 0.147 |